**Proton affinities of CC(=O)CN=CCBr (calculated, gas phase, 298.15 K, machine-learned potential, ±0.5 kcal/mol)**

ion formed,atom,proton affinity (kcal/mol)
CC(=O)C[NH+]=CCBr,N,221.2